Computed conformers (isolated molecules, atoms numbered as in the SMILES, hydrogens last, machine-learned potential, ±0.1 kcal/mol)

CC[C@@H]1CCC=C1COC

| conformer | shape | energy above the lowest (kcal/mol) |
| --- | --- | --- |
| 1 | C1-C2-C3-C4 -62°; C6-C7-C8-O9 124°; C7-C8-O9-C10 -68° | 0.00 |
| 2 | C1-C2-C3-C4 -63°; C6-C7-C8-O9 123°; C7-C8-O9-C10 178° | 0.40 |
| 3 | C1-C2-C3-C4 58°; C6-C7-C8-O9 130°; C7-C8-O9-C10 -68° | 0.53 |
| 4 | C1-C2-C3-C4 -62°; C6-C7-C8-O9 3°; C7-C8-O9-C10 -179° | 0.90 |
| 5 | C1-C2-C3-C4 59°; C6-C7-C8-O9 132°; C7-C8-O9-C10 178° | 0.94 |

CC[C@@H]1CCC=C1N(C)C

| conformer | shape | energy above the lowest (kcal/mol) |
| --- | --- | --- |
| 1 | C1-C2-C3-C4 58°; C6-C7-N8-C9 7° | 0.00 |
| 2 | C1-C2-C3-C4 -75°; C6-C7-N8-C9 143° | 0.20 |
| 3 | C1-C2-C3-C4 -64°; C6-C7-N8-C9 -1° | 0.55 |
| 4 | C1-C2-C3-C4 -175°; C6-C7-N8-C9 139° | 0.91 |
| 5 | C1-C2-C3-C4 -77°; C6-C7-N8-C9 -149° | 1.52 |

CC[C@@H]1CCC=C1P(C)C

| conformer | shape | energy above the lowest (kcal/mol) |
| --- | --- | --- |
| 1 | C1-C2-C3-C4 -63°; C6-C7-P8-C9 118° | 0.00 |
| 2 | C1-C2-C3-C4 58°; C6-C7-P8-C9 122° | 0.10 |
| 3 | C1-C2-C3-C4 -75°; C6-C7-P8-C9 117° | 0.10 |
| 4 | C1-C2-C3-C4 59°; C6-C7-P8-C9 155° | 1.42 |

CC[C@@H]1CCC=C1[SiH3]

| conformer | shape | energy above the lowest (kcal/mol) |
| --- | --- | --- |
| 1 | C1-C2-C3-C4 -62° | 0.00 |
| 2 | C1-C2-C3-C4 58° | 0.52 |
| 3 | C1-C2-C3-C4 -164° | 0.86 |
| 4 | C1-C2-C3-C4 -179° | 1.39 |